A relaxed molecule: computed positions (nm); atoms in the order of the SMILES, hydrogens last

C=CNC(=O)NCF

Angles: C1–C2–N3 124°, C2–N3–C4 122°, N3–C4–O5 123°, N3–C4–N6 114°, O5–C4–N6 123°, C4–N6–C7 119°, N6–C7–F8 111°

C1: at (0.2452, 0.1042, 0.1776)
C2: at (0.1796, 0.0233, 0.0945)
N3: at (0.0467, 0.0411, 0.0570)
C4: at (-0.0174, -0.0476, -0.0259)
O5: at (0.0355, -0.1464, -0.0717)
N6: at (-0.1504, -0.0154, -0.0493)
C7: at (-0.2196, -0.0823, -0.1528)
F8: at (-0.1955, -0.0230, -0.2764)
H9: at (0.3483, 0.0840, 0.2014)
H10: at (0.1984, 0.1906, 0.2228)
H11: at (0.2248, -0.0633, 0.0486)
H12: at (-0.0045, 0.1178, 0.0969)
H13: at (-0.1802, 0.0784, -0.0292)
H14: at (-0.3266, -0.0766, -0.1358)
H15: at (-0.1845, -0.1848, -0.1578)